# Enthalpies of isomers of C10H8N2O, computed (isolated molecules, 298.15 K, ±0.6 kcal/mol)

| isomer | enthalpy above the lowest of these (kcal/mol) |
| --- | --- |
| Nc1ccc2ccc(C=O)nc2c1 | 0.0 |
| N#C/C=C\c1cccc(C(N)=O)c1 | 4.2 |
| N#C/C=N/C(=O)Cc1ccccc1 | 26.6 |
| O/N=C/c1cnc2ccccc2c1 | 35.9 |
| N#Cc1ccc(C2=NOCC2)cc1 | 46.0 |